Bond dissociation enthalpy by substituent, calculated (isolated molecules, 298.15 K, ±1.8 kJ/mol):

substituent: molecule, product, bond dissociation enthalpy (kJ/mol)
methylthio: CSCNCSC, [CH2]SC + CSC[NH], 320.9
ethyl: CCCNCSC, CCC[NH] + [CH2]SC, 318.8
acetoxy: CSCNCOC(C)=O, [CH2]SC + CC(=O)OC[NH], 334.4
cyclopropyl: CSCNCC1CC1, [CH2]SC + [NH]CC1CC1, 317.8
carboxy: CSCNCC(=O)O, [CH2]SC + [NH]CC(=O)O, 325.6
formyl: CSCNCC=O, [CH2]SC + [NH]CC=O, 324.9
acetamido: CSCNCNC(C)=O, [CH2]SC + CC(=O)NC[NH], 328.4
ethynyl: C#CCNCSC, C#CC[NH] + [CH2]SC, 324.8
vinyl: C=CCNCSC, C=CC[NH] + [CH2]SC, 323.2
H: CNCSC, C[NH] + [CH2]SC, 319.6
methylsulfonyl: CSCNCS(C)(=O)=O, [CH2]SC + CS(=O)(=O)C[NH], 327.4
fluoro: CSCNCF, [CH2]SC + [NH]CF, 329.7
trifluoromethyl: CSCNCC(F)(F)F, [CH2]SC + [NH]CC(F)(F)F, 325.8
acetyl: CSCNCC(C)=O, [CH2]SC + CC(=O)C[NH], 325.1
amino: CSCNCN, [CH2]SC + [NH]CN, 319.6
cyano: CSCNCC#N, [CH2]SC + N#CC[NH], 330.3
isopropyl: CSCNCC(C)C, [CH2]SC + CC(C)C[NH], 317.9
benzyl: CSCNCCc1ccccc1, [CH2]SC + [NH]CCc1ccccc1, 328.2
tert-butyl: CSCNCC(C)(C)C, [CH2]SC + CC(C)(C)C[NH], 316.9
methoxy: COCNCSC, COC[NH] + [CH2]SC, 324.6